Bond dissociation enthalpy by substituent, calculated (gas phase, 298.15 K, ±0.5 kcal/mol)

substituent: molecule | product | bond dissociation enthalpy (kcal/mol)
isopropyl: C=Cc1ccc(C(C)C)o1 | C=Cc1[c]cc(C(C)C)o1 + [H] | 119.7
benzyl: C=Cc1ccc(Cc2ccccc2)o1 | C=Cc1[c]cc(Cc2ccccc2)o1 + [H] | 119.7
oxiranyl: C=Cc1ccc(C2CO2)o1 | C=Cc1[c]cc(C2CO2)o1 + [H] | 119.9
hydroxymethyl: C=Cc1ccc(CO)o1 | C=Cc1[c]cc(CO)o1 + [H] | 119.9
bromo: C=Cc1ccc(Br)o1 | C=Cc1[c]cc(Br)o1 + [H] | 119.9
propynyl: C=Cc1ccc(C#CC)o1 | C=Cc1[c]cc(C#CC)o1 + [H] | 119.9
methylsulfinyl: C=Cc1ccc(S(C)=O)o1 | C=Cc1[c]cc(S(C)=O)o1 + [H] | 120.0
H: 2-vinylfuran (C=Cc1ccco1) | C=Cc1[c]cco1 + [H] | 120.0
fluoro: C=Cc1ccc(F)o1 | C=Cc1[c]cc(F)o1 + [H] | 120.0
4-fluorophenyl: C=Cc1ccc(-c2ccc(F)cc2)o1 | C=Cc1[c]cc(-c2ccc(F)cc2)o1 + [H] | 120.1
carbamoyl: C=Cc1ccc(C(N)=O)o1 | C=Cc1[c]cc(C(N)=O)o1 + [H] | 120.2
trifluoromethyl: C=Cc1ccc(C(F)(F)F)o1 | C=Cc1[c]cc(C(F)(F)F)o1 + [H] | 120.6
cyano: C=Cc1ccc(C#N)o1 | C=Cc1[c]cc(C#N)o1 + [H] | 120.7